Calculated proton affinities of C#CC1(NC(=O)c2cc(C#N)n(CO)c2)CCCC1OC(F)(F)F (gas phase, 298.15 K, ±0.03 eV):

ion formed: atom, proton affinity (eV)
C#CC1(NC(=[OH+])c2cc(C#N)n(CO)c2)CCCC1OC(F)(F)F: O, 9.357
C#CC1(NC(=O)c2cc(C#[NH+])n(CO)c2)CCCC1OC(F)(F)F: N, 8.515
C#CC1(NC(=O)c2cc(C#N)n(C[OH2+])c2)CCCC1OC(F)(F)F: O, 7.750